Geometry (calculated, isolated molecules, Å, at the energy minimum)

9
C3H3ClO2
H 0.289 -1.704 -0.567
H -0.889 -1.329 0.717
Cl 1.357 -1.105 1.432
C -1.159 1.119 -0.048
H 1.683 1.015 -0.503
C -0.100 0.366 -0.311
O 0.921 0.895 -1.079
O -2.119 1.745 0.141
C 0.018 -1.003 0.218
SMILES: O=C=C(O)CCl

32
C12H20
C -0.759 -0.431 -1.198
C -0.388 1.461 1.079
H 1.704 1.250 0.587
H -1.641 -0.235 1.494
H 0.328 -2.682 -2.417
H -0.476 2.409 0.535
H 2.664 0.099 -1.387
C -1.690 0.678 0.893
C -0.061 2.991 3.042
C -0.661 -1.871 -0.691
C 1.732 -0.432 -1.597
C -0.147 1.767 2.523
H 2.050 -1.885 -0.030
H -1.601 -2.388 -0.898
H -2.526 1.262 1.281
H -2.847 -0.247 -0.680
H -2.075 1.264 -1.130
H -0.933 -0.490 -2.279
H -0.036 0.906 3.177
C 0.506 -2.609 -1.339
H 1.615 -0.447 -2.685
C -1.927 0.333 -0.574
C 1.819 -1.872 -1.099
C 0.556 0.334 -0.990
H 0.117 3.147 4.096
H 0.920 -0.241 1.072
H 0.567 -3.630 -0.958
H -0.165 3.871 2.419
C 0.782 0.672 0.484
H 0.465 1.288 -1.521
H -0.532 -1.884 0.394
H 2.640 -2.387 -1.600
SMILES: C=C[C@@H]1CC[C@@H]2CCCC[C@@H]2C1

32
C12H20
H 0.400 -1.959 1.970
C 0.238 -0.147 -2.185
C -3.604 -0.151 1.976
H -0.657 0.921 -0.570
H -0.418 -0.915 3.122
H 0.632 1.934 -2.542
H 1.549 2.102 -0.111
H -1.945 -1.183 -0.882
H 1.664 -0.934 0.012
H -0.672 -0.156 -2.789
C -1.040 -1.172 -0.270
C -1.422 -1.110 1.216
C -0.149 -1.018 2.070
H 0.735 -1.109 -2.348
H -0.518 -2.117 -0.453
H 2.956 1.150 0.332
H 0.272 1.087 1.808
H -1.941 -2.036 1.474
H 3.058 1.858 -2.062
H 1.431 0.862 -3.678
C 2.054 1.146 -0.285
H -4.255 0.689 2.171
H 1.671 0.127 2.243
C 2.417 1.028 -1.761
H -2.018 1.027 1.317
C 0.763 0.124 1.635
C -0.127 -0.031 -0.708
C 1.132 0.017 0.160
H 2.993 0.110 -1.915
C -2.368 0.018 1.505
C 1.163 0.981 -2.627
H -3.994 -1.141 2.177
SMILES: C=C[C@@H]1CC[C@@H]2CCCC[C@H]2C1

22
C5H10F3NO2S
H -2.216 -1.776 2.362
H 0.958 2.112 0.216
S -0.214 -1.806 1.122
C 0.249 0.248 -0.616
N -0.654 -0.182 -1.678
C 0.463 1.758 -0.688
H 1.232 -0.238 -0.644
O 1.162 -2.035 1.452
C 1.339 2.201 -1.830
H -1.467 0.148 0.690
F 2.541 1.613 -1.790
H -0.786 -1.338 3.362
H -0.496 2.265 -0.788
C -1.177 -1.993 2.589
H -1.062 -3.034 2.884
F 0.811 1.926 -3.031
F 1.542 3.523 -1.786
H -0.248 -0.004 -2.586
H -0.816 -1.179 -1.603
O -0.832 -2.585 0.084
C -0.402 -0.080 0.729
H 0.075 0.458 1.548
SMILES: CS(=O)(=O)C[C@@H](N)CC(F)(F)F

47
C14H26N4S2Si
H -4.284 1.360 -2.311
C 1.997 0.870 3.941
H 3.500 -2.046 4.348
C -0.666 -0.212 -1.698
H 1.288 0.877 4.770
H -0.594 -2.198 -2.457
N 4.196 -1.314 1.518
C 0.152 -1.010 2.399
H 0.493 2.940 -2.300
C 2.918 0.160 0.318
C -0.806 2.152 -0.781
C 3.059 -0.627 1.518
H -0.299 -0.112 1.972
C 2.462 -2.175 4.040
H -1.104 -1.011 -3.636
H -0.477 -1.304 3.242
C -2.691 -1.709 -2.390
C -1.508 1.067 -1.599
N -2.799 0.826 -0.960
C -1.228 -1.320 -2.594
Si 1.909 -0.739 3.001
H -2.687 0.148 -0.218
H 0.104 -1.806 1.655
H -0.752 1.805 0.259
H -1.689 1.448 -2.610
H -1.466 3.019 -0.758
S 4.991 -0.986 0.131
H 1.767 1.716 3.292
H -2.883 -1.963 -1.344
H -2.866 -2.621 -2.963
H -4.715 0.128 -1.147
C -3.656 -0.627 -2.865
C 1.575 1.424 -1.274
C 0.571 2.566 -1.279
H 0.961 3.372 -0.654
H 2.517 1.738 -1.719
N 3.916 0.046 -0.535
H -0.560 -0.608 -0.679
H 1.036 0.769 0.616
N 1.856 1.009 0.084
H 1.844 -2.265 4.935
H 2.996 1.025 4.348
H -4.616 -1.066 -3.145
H -3.250 -0.177 -3.774
S 1.006 0.078 -2.364
H 2.398 -3.108 3.482
C -3.918 0.458 -1.815
SMILES: C[Si](C)(C)c1nsnc1N[C@@H]1CC[C@@H]2NCCCC[C@H]2S1

47
C14H26N4S2Si
H -4.735 -3.353 2.686
C -1.669 -0.739 2.397
C -0.411 0.012 2.815
H 1.533 0.588 2.086
N 2.280 2.522 0.462
C -3.253 -2.138 3.607
C -3.718 -0.599 0.828
C 3.615 -0.739 -2.916
C -4.362 -2.331 2.585
C -2.333 -0.054 1.201
N 1.213 0.694 -0.570
H 0.978 -0.981 1.492
C 2.137 1.715 -0.571
H -3.087 -2.677 0.862
C 3.047 1.968 -1.664
H 1.674 0.636 -5.176
N -2.612 -0.829 3.509
C 0.178 0.693 0.451
H -1.367 -1.747 2.079
C 0.661 0.035 1.733
Si 3.210 1.042 -3.295
H -4.775 -2.425 0.493
H 1.306 2.178 -4.404
H 4.695 1.362 -5.236
C 4.561 1.858 -4.274
H -3.675 -2.232 4.608
H -2.515 -2.946 3.485
H -4.464 -0.014 1.367
H -3.884 -0.407 -0.233
H -0.129 1.722 0.665
H 0.001 -0.463 3.709
H 4.325 2.907 -4.457
H -2.121 -0.640 4.372
H -2.431 1.010 1.432
C -3.962 -2.078 1.132
S -1.251 -0.175 -0.255
C 1.584 1.141 -4.213
H 2.875 -1.187 -2.252
H 0.908 0.417 -1.489
H 4.589 -0.820 -2.431
H 5.506 1.823 -3.733
H 3.646 -1.329 -3.834
H 0.756 0.669 -3.682
S 3.497 3.551 0.094
H -5.189 -1.662 2.835
N 3.855 2.986 -1.396
H -0.686 1.034 3.095
SMILES: C[Si](C)(C)c1nsnc1N[C@@H]1CC[C@H]2NCCCC[C@@H]2S1